# Electron affinities of radicals, calculated (isolated molecules, 298.15 K, ±0.5 kcal/mol)

| radical | anion | electron affinity (kcal/mol) |
| --- | --- | --- |
| C=CC([N]C(=O)c1ccccc1)C(C)(C)C | C=CC([N-]C(=O)c1ccccc1)C(C)(C)C | 70.4 |
| CC(C)[C](O)C(=O)OCC=O | CC(C)[C-](O)C(=O)OCC=O | 36.6 |
| CC(C)C([O])C(=O)OCC=O | CC(C)C([O-])C(=O)OCC=O | 59.7 |
| CC(C)C(O)C(=O)O[CH]C=O | CC(C)C(O)C(=O)O[CH-]C=O | 54.1 |
| C=CC[N]S(=O)(=O)c1cccc(C(F)(F)F)c1 | C=CC[N-]S(=O)(=O)c1cccc(C(F)(F)F)c1 | 80.2 |
| [NH]C(=O)Cc1ccc(F)cc1 | [NH-]C(=O)Cc1ccc(F)cc1 | 71.8 |
| NC(=O)[CH]c1ccc(F)cc1 | NC(=O)[CH-]c1ccc(F)cc1 | 44.4 |